## Computed deprotonation enthalpies (gas phase, 298.15 K, ±0.5 kcal/mol)

### N#CCC(=O)NCS

ion formed: atom, deprotonation enthalpy (kcal/mol)
N#CCC(=O)NC[S-]: S, 337.0
N#C[CH-]C(=O)NCS: C, 337.8
N#CCC(=O)[N-]CS: N, 340.2

### N#CCC(=O)NC[N+](=O)[O-]

N#C[CH-]C(=O)NC[N+](=O)[O-]: C, 331.4
N#CCC(=O)[N-]C[N+](=O)[O-]: N, 332.2
N#CCC(=O)N[CH-][N+](=O)[O-]: C, 339.0

### N#CCNC(=O)CBr

N#CC[N-]C(=O)CBr: N, 337.0
N#CCNC(=O)[CH-]Br: C, 354.8
N#C[CH-]NC(=O)CBr: C, 355.2

### N#CCNC(=O)CC(N)=O

N#CC[N-]C(=O)CC(N)=O: N, 334.2
N#CCNC(=O)[CH-]C(N)=O: C, 338.8
N#CCNC(=O)CC([NH-])=O: N, 340.1
N#C[CH-]NC(=O)CC(N)=O: C, 350.6

### N#CCNC(=O)CC1CC1

N#CC[N-]C(=O)CC1CC1: N, 343.7
N#C[CH-]NC(=O)CC1CC1: C, 358.5
N#CCNC(=O)[CH-]C1CC1: C, 363.2

### N#CCNC(=O)CC=O

N#CCNC(=O)[CH-]C=O: C, 328.0
N#CC[N-]C(=O)CC=O: N, 336.4
N#C[CH-]NC(=O)CC=O: C, 353.7

### N#CCNC(=O)CCO

N#CC[N-]C(=O)CCO: N, 335.2
N#C[CH-]NC(=O)CCO: C, 353.8
N#CCNC(=O)[CH-]CO: C, 357.7

### N#CCNC(=O)CCl

N#CC[N-]C(=O)CCl: N, 338.9
N#C[CH-]NC(=O)CCl: C, 355.7
N#CCNC(=O)[CH-]Cl: C, 355.9